Distorted molecules, calculated positions (Å) and forces (eV/Å, ±0.009). Atoms in the order of the SMILES, hydrogens last

## C#C/C=C/O[C@@H](C=C)C(=C)C

Energy above the relaxed shape: 1.34 eV

23
positions, forces
C -2.60 3.81 0.99 0.09 -0.17 -0.03
C -2.01 2.77 0.83 -0.14 0.13 -0.04
C -1.30 1.55 0.68 0.31 -0.81 -0.29
C -1.55 0.74 -0.37 1.01 -2.66 -1.17
O -0.87 -0.68 -0.71 -5.00 7.41 -0.61
C -0.02 -0.96 0.26 2.26 -2.20 1.16
C 0.22 -2.40 -0.09 1.17 -0.97 1.02
C -0.32 -3.04 -1.13 -0.01 -0.10 -0.05
C 1.28 -0.19 0.19 0.15 0.03 0.13
C 1.98 0.04 1.31 0.01 0.05 -0.04
C 1.75 0.22 -1.17 -0.01 -0.02 0.01
H -3.13 4.72 1.12 -0.01 0.03 0.01
H -0.54 1.31 1.41 0.03 -0.01 0.03
H -2.29 1.01 -1.11 0.15 -0.38 -0.14
H -0.42 -0.90 1.27 -0.16 0.05 0.01
H 0.92 -2.90 0.57 0.04 -0.21 -0.06
H -1.01 -2.54 -1.79 0.05 -0.13 -0.01
H -0.09 -4.07 -1.31 0.04 -0.02 0.04
H 2.94 0.53 1.28 0.00 0.00 0.02
H 1.59 -0.25 2.28 0.00 -0.01 0.00
H 1.77 -0.64 -1.84 -0.01 0.01 0.01
H 2.75 0.66 -1.12 0.03 0.01 0.00
H 1.07 0.95 -1.60 0.00 -0.01 -0.02

## CC(=O)NCOC(=N)CS(C)(=O)=O

Energy above the relaxed shape: 0.54 eV

25
positions, forces
C 0.38 1.62 2.53 -0.01 -0.02 0.02
C 0.50 0.19 2.08 -0.05 -0.01 0.02
O -0.33 -0.66 2.35 0.01 0.00 0.00
N 1.60 -0.10 1.31 0.21 -0.05 -0.19
C 1.66 -1.32 0.60 3.15 -0.45 -1.42
O 0.70 -1.37 -0.48 0.30 0.00 0.17
C 0.90 -0.46 -1.46 -0.03 0.03 -0.04
N 1.97 0.21 -1.55 0.00 0.07 -0.04
C -0.34 -0.35 -2.30 0.02 -0.04 0.01
S -1.65 0.50 -1.42 -0.01 0.03 0.01
C -2.35 -0.69 -0.33 -0.02 -0.02 -0.01
O -1.04 1.53 -0.63 0.00 0.01 0.00
O -2.63 0.84 -2.41 -0.01 0.00 -0.01
H -0.15 2.17 1.75 0.00 0.01 -0.01
H -0.19 1.66 3.45 0.01 -0.01 -0.01
H 1.36 2.08 2.67 0.02 0.01 0.00
H 2.10 0.68 0.90 -0.01 0.00 0.01
H 2.85 -1.49 0.12 -3.73 0.53 1.53
H 1.36 -2.14 1.25 0.13 -0.06 -0.05
H 1.92 0.85 -2.33 -0.01 -0.02 0.01
H -0.17 0.27 -3.18 0.00 0.01 -0.01
H -0.72 -1.32 -2.60 0.00 0.01 0.00
H -1.62 -0.99 0.41 0.01 0.00 0.01
H -2.71 -1.53 -0.92 0.00 0.01 0.01
H -3.19 -0.18 0.14 0.01 0.00 0.00

## O=C(Cc1ccco1)[C@@H](O)c1ccco1

Energy above the relaxed shape: 0.38 eV

25
positions, forces
O 1.54 2.71 -0.29 -0.29 -0.60 0.14
C 1.03 1.61 -0.14 -0.28 0.80 0.08
C 1.64 0.36 -0.71 -0.81 -0.66 -0.75
C 1.63 -0.80 0.22 -0.20 0.14 0.08
C 0.98 -2.00 0.22 0.59 0.32 0.31
C 1.35 -2.66 1.43 0.39 1.80 -0.03
C 2.11 -1.77 2.12 1.32 0.86 0.56
O 2.34 -0.62 1.38 -0.81 -1.11 -0.14
C -0.33 1.50 0.60 0.89 1.73 -1.70
O -0.73 2.77 1.04 -0.90 -0.51 0.56
C -1.31 0.89 -0.29 -2.18 -1.88 -0.91
C -2.18 -0.20 -0.17 1.60 1.78 0.23
C -2.90 -0.31 -1.36 -0.03 0.66 -1.78
C -2.43 0.71 -2.19 -0.74 -1.52 1.83
O -1.51 1.42 -1.53 1.01 0.83 0.09
H 1.07 0.07 -1.62 0.29 0.28 0.65
H 2.63 0.63 -1.03 0.68 0.05 -0.12
H 0.31 -2.38 -0.51 -0.18 -0.03 -0.51
H 1.09 -3.58 1.81 -0.60 -1.55 0.36
H 2.64 -1.77 3.07 -0.45 -0.27 -0.52
H -0.17 0.87 1.40 0.18 -1.47 1.81
H -0.08 3.37 0.72 0.84 0.78 -0.42
H -2.23 -0.80 0.69 -0.18 -0.75 0.96
H -3.65 -1.03 -1.61 0.01 0.02 0.00
H -2.69 1.02 -3.16 -0.14 0.30 -0.76

## CC[C@@H]1CC[C@H](C(C)(C)C)C1=O

Energy above the relaxed shape: 0.72 eV

32
positions, forces
C 0.46 -1.12 -3.78 -2.03 0.31 1.17
C 0.41 -1.21 -2.24 -0.52 -0.83 0.12
C -0.85 -0.57 -1.62 -1.40 -0.61 -1.80
C -0.88 0.94 -1.69 1.75 0.86 -3.19
C -0.16 1.37 -0.48 0.61 2.07 2.64
C -0.72 0.42 0.61 2.09 -0.02 1.16
C 0.16 0.24 1.92 -1.34 1.31 -0.12
C 1.44 -0.49 1.67 0.01 -1.48 -0.84
C 0.43 1.64 2.45 3.19 0.26 0.36
C -0.64 -0.46 3.00 -1.99 -0.86 -0.69
C -0.92 -0.84 -0.14 -0.30 -1.52 -0.38
O -1.07 -1.96 0.32 0.00 0.37 -0.05
H -0.44 -1.60 -4.23 0.50 0.25 0.39
H 1.31 -1.59 -4.17 1.42 -0.64 -0.58
H 0.43 -0.08 -4.07 0.14 0.36 -0.32
H 0.38 -2.28 -1.94 0.29 0.76 -0.12
H 1.28 -0.73 -1.77 0.00 -0.23 -0.26
H -1.77 -1.02 -2.16 1.30 0.42 0.92
H -1.88 1.34 -1.73 -0.28 0.05 0.03
H -0.29 1.37 -2.61 -1.44 -0.90 1.34
H 0.95 1.30 -0.54 -0.77 -0.32 -0.21
H -0.33 2.45 -0.19 0.05 -1.27 -0.46
H -1.68 0.77 0.93 -0.85 0.36 0.21
H 2.05 -0.57 2.57 0.00 0.14 0.13
H 2.02 0.00 0.90 0.23 0.04 -0.06
H 1.22 -1.54 1.33 0.30 0.90 0.30
H -0.42 2.24 2.62 -1.07 0.47 0.00
H 0.99 1.56 3.42 -0.65 -0.05 -0.69
H 1.17 2.20 1.80 -0.90 -0.45 0.33
H -1.60 0.07 3.24 0.85 -0.22 -0.24
H -0.09 -0.55 3.91 0.52 -0.04 0.61
H -0.95 -1.47 2.65 0.29 0.52 0.32

## FC(F)(F)[C@@H]1C=CC2=CC=C[C@H]21

Energy above the relaxed shape: 7.12 eV

19
positions, forces
F -0.84 2.97 0.51 3.65 0.44 -0.54
C -1.36 1.77 0.75 0.90 3.69 3.54
F -1.23 1.74 2.16 -0.88 -1.15 -2.01
F -2.51 2.06 0.30 -6.01 -0.71 0.37
C -1.00 0.61 0.01 2.48 -4.21 1.93
C -1.83 -0.70 0.27 9.08 -1.52 -0.71
C -0.95 -1.81 0.23 -0.81 3.98 0.47
C 0.40 -1.11 -0.01 -2.15 -23.89 -4.66
C 1.45 -1.72 -0.74 0.91 2.34 1.06
C 2.32 -0.57 -1.03 0.62 1.78 0.73
C 1.69 0.66 -0.44 5.36 -3.44 -4.63
C 0.62 0.02 0.23 -2.83 18.90 -1.59
H -1.17 0.91 -0.93 -0.01 0.67 -3.59
H -2.77 -0.67 0.39 -6.70 0.07 0.90
H -1.22 -2.89 0.35 0.62 1.42 -0.29
H 1.88 -2.71 -0.78 -0.94 -0.40 -0.44
H 3.38 -0.72 -1.50 -2.31 0.72 0.78
H 2.19 1.60 -0.76 -1.21 -0.36 1.38
H 0.59 0.30 1.13 0.23 1.67 7.32

## CS(=O)(=O)/N=C/C=C\CF

Energy above the relaxed shape: 0.29 eV

18
positions, forces
C -0.45 0.02 2.84 -2.44 -0.29 -0.94
S -0.79 -1.16 1.54 1.76 -0.74 2.18
O -2.18 -1.29 1.39 -1.25 -0.02 -0.44
O 0.01 -2.34 1.85 -0.50 0.69 -0.55
N -0.19 -0.34 0.23 0.31 -0.21 -0.51
C 0.67 -1.00 -0.47 -0.18 0.15 0.17
C 1.22 -0.44 -1.68 -1.25 2.11 -0.69
C 0.81 0.72 -2.30 -0.26 -1.99 1.63
C -0.33 1.54 -1.78 1.51 1.56 -0.32
F -0.53 2.54 -2.75 -0.34 -0.15 0.19
H 0.56 0.19 2.88 2.47 0.24 0.15
H -0.95 0.94 2.54 -0.11 -0.15 0.34
H -0.82 -0.41 3.77 -0.09 0.10 -0.19
H 1.01 -1.99 -0.18 -0.16 0.17 0.08
H 1.95 -1.00 -2.16 1.30 -0.86 -0.62
H 1.28 1.04 -3.21 0.07 0.14 -0.23
H 0.01 2.08 -0.87 -0.46 -0.42 -0.33
H -1.24 1.01 -1.61 -0.38 -0.32 0.09

## C#C/C=C\C=N/c1ccc(N)cc1

Energy above the relaxed shape: 0.45 eV

23
positions, forces
C 2.17 -2.83 -4.19 -0.41 0.41 0.20
C 1.42 -2.00 -3.73 0.54 -0.53 -0.22
C 0.54 -1.03 -3.21 -0.92 0.45 -1.07
C 0.57 -0.57 -1.95 -1.36 1.07 0.12
C 1.56 -1.00 -1.01 -1.02 1.41 2.97
N 1.61 -0.68 0.26 -0.34 -0.08 -0.95
C 0.53 0.03 0.88 -0.38 -1.05 -0.89
C -0.82 -0.42 0.79 1.20 2.00 1.35
C -1.80 0.30 1.48 0.72 0.50 0.34
C -1.48 1.46 2.24 -0.19 -1.20 -0.93
N -2.51 2.18 2.88 2.19 -0.16 -2.90
C -0.13 1.84 2.29 -2.27 1.26 1.39
C 0.83 1.14 1.67 2.32 -0.55 -0.81
H 2.82 -3.55 -4.58 0.32 -0.35 -0.20
H -0.21 -0.63 -3.92 0.46 -0.25 0.51
H -0.20 0.18 -1.66 0.87 -0.72 -0.14
H 2.36 -1.57 -1.35 1.37 -1.01 -0.68
H -1.06 -1.31 0.29 -0.25 -0.85 -0.62
H -2.80 -0.06 1.47 -0.57 -0.08 -0.02
H -3.29 1.67 3.06 -2.36 -1.45 0.65
H -2.20 2.72 3.60 0.68 1.56 2.17
H 0.09 2.71 2.90 0.30 0.04 -0.07
H 1.89 1.46 1.79 -0.91 -0.42 -0.22

## CC(=O)N/C=C/C=C\[S@@](C)=O

Energy above the relaxed shape: 3.50 eV

22
positions, forces
C 1.58 2.10 3.77 -3.86 3.81 0.94
C 0.46 2.09 2.67 -4.07 6.33 3.08
O -0.54 3.07 2.64 5.33 -5.15 -0.11
N 0.49 1.06 1.89 -1.51 -0.59 -1.72
C -0.47 0.86 0.89 1.07 0.47 0.61
C -0.42 -0.16 0.06 1.03 -2.46 -3.48
C -1.31 -0.24 -1.09 -3.49 2.68 0.39
C -1.60 -1.05 -2.11 6.88 -2.01 4.85
S -0.55 -2.63 -2.13 1.11 0.50 -1.36
C 0.01 -2.20 -3.89 2.03 -7.57 2.59
O 0.72 -2.68 -1.28 -1.90 0.76 -0.99
H 2.37 1.58 3.42 2.61 -1.55 -0.66
H 1.15 1.69 4.73 0.58 0.36 -1.20
H 1.81 3.23 3.94 -0.22 -2.24 -0.22
H 1.19 0.39 2.00 1.10 -1.04 0.15
H -1.12 1.70 0.80 -0.82 0.37 0.03
H 0.38 -0.92 -0.13 -0.25 0.63 1.51
H -2.08 0.56 -1.06 0.50 -0.12 0.07
H -2.33 -1.26 -2.72 -4.00 0.06 -3.06
H 0.65 -1.43 -3.85 2.06 2.93 -0.10
H 0.60 -3.28 -4.21 -1.01 3.11 0.99
H -0.75 -2.27 -4.53 -3.16 0.73 -2.30